# Bonds broken and formed, computed (gas phase, 298.15 K, bond dissociation enthalpies in kcal/mol, ±0.6 kcal/mol)

N#Cc1cc2cccc(C(N)=O)c2[nH]1 + C → CC(=O)c1cccc2cc(C#N)[nH]c12 + N; broken C-N in N#Cc1cc2cccc(C(N)=O)c2[nH]1 100.2, C-H in C 104.7; formed C-C in CC(=O)c1cccc2cc(C#N)[nH]c12 87.3, N-H in N 107.2; ΔH 204.9 - 194.5 = 10.4 kcal/mol

N#Cc1cc2cccc(C3CC3)c2[nH]1 + CCl → C + N#Cc1cc2ccc(Cl)c(C3CC3)c2[nH]1; broken H-C in N#Cc1cc2cccc(C3CC3)c2[nH]1 113.3, C-Cl in CCl 83.6; formed H-C in C 104.7, C-Cl in N#Cc1cc2ccc(Cl)c(C3CC3)c2[nH]1 96.8; ΔH 196.9 - 201.5 = -4.6 kcal/mol